Calculated bonds broken and formed (gas phase, 298.15 K, bond dissociation enthalpies in kcal/mol, from a machine-learned potential, ±0.5 kcal/mol)

OCCN1CCCC1 + hydrogen chloride (Cl) → ClCN1CCCC1 + methanol (CO); broken C-C in OCCN1CCCC1 81.2, Cl-H in hydrogen chloride (Cl) 103.0; formed C-Cl in ClCN1CCCC1 81.9, C-H in methanol (CO) 96.0; ΔH 184.2 - 177.9 = 6.3 kcal/mol